Calculated positions (nm), relaxed positions (nm), forces (kJ/mol/nm, ±9) and work on the way back, half of force times distance (kJ/mol), distorted molecules. Atoms in the order of the SMILES, hydrogens last

**O=CC(=O)CC(=O)c1ccc(C(F)(F)F)cc1**

atom,x (nm),y (nm),z (nm),x0 (nm),y0 (nm),z0 (nm),Fx (kJ/mol/nm),Fy (kJ/mol/nm),Fz (kJ/mol/nm),work (kJ/mol)
O1,-0.1363,0.3864,-0.1120,-0.1339,0.3824,-0.1228,5512,-1384,-9308,59.6
C2,-0.1894,0.4014,-0.0163,-0.1922,0.4011,-0.0190,-4360,-43,9008,-6.1
C3,-0.1422,0.3325,0.1207,-0.1453,0.3389,0.1117,-3485,4632,-479,22.4
O4,-0.1972,0.3980,0.2162,-0.1878,0.3824,0.2160,2805,-3495,-1862,40.6
C5,-0.0425,0.2224,0.0945,-0.0448,0.2273,0.1007,-8379,-3129,11082,36.3
C6,-0.1111,0.0989,0.0554,-0.1124,0.1057,0.0403,-4327,1388,-4821,43.9
O7,-0.2364,0.1186,0.0146,-0.2317,0.1073,0.0178,4560,-1870,2192,24.8
C8,-0.0269,-0.0159,0.0106,-0.0296,-0.0145,0.0101,-3004,-1802,-625,3.0
C9,-0.0962,-0.1238,-0.0590,-0.0918,-0.1241,-0.0505,2985,-300,185,7.4
C10,-0.0169,-0.2398,-0.0962,-0.0186,-0.2377,-0.0802,-886,2965,2403,23.1
C11,0.1153,-0.2380,-0.0509,0.1171,-0.2424,-0.0491,258,-3565,-1687,6.6
C12,0.2073,-0.3709,-0.0778,0.1951,-0.3657,-0.0849,-9335,5221,-4460,86.4
F13,0.1441,-0.4746,-0.0437,0.1308,-0.4768,-0.0476,-1847,-3573,762,14.7
F14,0.2132,-0.3729,-0.2152,0.2141,-0.3743,-0.2172,1642,-513,488,0.6
F15,0.3047,-0.3596,-0.0123,0.3155,-0.3678,-0.0275,8807,201,3383,21.0
C16,0.1770,-0.1309,0.0085,0.1800,-0.1343,0.0112,3732,-4655,-1698,11.2
C17,0.1100,-0.0280,0.0376,0.1061,-0.0202,0.0407,-3658,7440,2646,40.3
H18,-0.2804,0.4609,-0.0098,-0.2796,0.4672,-0.0095,-474,428,664,1.3
H19,-0.0144,0.1949,0.2019,-0.0064,0.2039,0.2000,691,476,-1043,5.9
H20,0.0275,0.2477,0.0447,0.0380,0.2582,0.0366,8571,3086,-6187,86.3
H21,-0.1992,-0.1272,-0.0893,-0.1972,-0.1178,-0.0734,-284,612,349,5.4
H22,-0.0793,-0.3209,-0.1245,-0.0662,-0.3227,-0.1270,466,-927,-714,4.8
H23,0.2836,-0.1336,0.0219,0.2850,-0.1392,0.0353,159,-144,320,2.7
H24,0.1539,0.0607,0.0910,0.1554,0.0635,0.0879,-151,-1048,-600,-0.7

Sum of the work: 541.4 kJ/mol. Energy above the relaxed shape: 513.7 kJ/mol

**O=C[C@H](Cl)/C=C/[C@@H]1CO1**

atom,x (nm),y (nm),z (nm),x0 (nm),y0 (nm),z0 (nm),Fx (kJ/mol/nm),Fy (kJ/mol/nm),Fz (kJ/mol/nm),work (kJ/mol)
O1,0.0987,0.3084,0.1910,0.0987,0.3084,0.1910,-6,-8,-12,0.0
C2,0.1113,0.2577,0.0827,0.1113,0.2577,0.0827,15,0,26,0.0
C3,0.1422,0.1104,0.0641,0.1422,0.1104,0.0641,12,19,13,0.0
Cl4,0.2898,0.1034,-0.0386,0.2898,0.1034,-0.0386,-9,-8,3,0.0
C5,0.0300,0.0395,-0.0030,0.0300,0.0395,-0.0030,11,9,-40,0.0
C6,-0.0350,-0.0619,0.0540,-0.0350,-0.0619,0.0540,-7,-41,22,0.0
C7,-0.1469,-0.1326,-0.0118,-0.1469,-0.1326,-0.0118,-120,-173,125,0.0
C8,-0.1240,-0.2166,-0.1301,-0.1240,-0.2166,-0.1301,-2729,-2602,-663,0.0
O9,-0.1831,-0.0871,-0.1416,-0.1831,-0.0871,-0.1416,138,-353,-145,0.0
H10,0.1007,0.3152,-0.0108,0.1007,0.3152,-0.0108,-8,8,-16,0.0
H11,0.1672,0.0669,0.1605,0.1672,0.0669,0.1605,-7,1,-8,0.0
H12,0.0003,0.0742,-0.1013,0.0003,0.0742,-0.1013,6,1,7,0.0
H13,-0.0068,-0.0970,0.1527,-0.0068,-0.0970,0.1527,0,1,-10,0.0
H14,-0.2313,-0.1575,0.0517,-0.2313,-0.1575,0.0517,17,-1,-5,0.0
H15,-0.0231,-0.2238,-0.1687,-0.0231,-0.2238,-0.1687,-106,-219,-148,0.0
H16,-0.2105,-0.3241,-0.1571,-0.1905,-0.2993,-0.1508,2792,3365,848,72.3

Sum of the work: 72.3 kJ/mol. Energy above the relaxed shape: 98.3 kJ/mol